Computed positions (Å) and forces (kJ/mol/Å, ±0.9), a distorted molecule. Atoms in the order of the SMILES, hydrogens last

O=C(O)CC(=O)/C=C\CO

Energy above the relaxed shape: 524.7 kJ/mol

atom,x (Å),y (Å),z (Å),Fx (kJ/mol/Å),Fy (kJ/mol/Å),Fz (kJ/mol/Å)
O1,2.251,-0.322,-1.480,-6.3,344.1,222.2
C2,2.006,0.894,-1.284,25.9,-236.1,-790.0
O3,2.668,1.833,-2.269,266.7,-472.9,149.7
C4,0.656,1.508,-0.988,673.8,-441.1,940.8
C5,-0.147,0.523,-0.269,-254.3,-192.8,-294.3
O6,-1.230,0.222,-0.775,-121.2,82.8,-51.5
C7,0.256,-0.337,0.727,-22.9,-362.2,641.2
C8,-0.605,-1.131,1.648,-53.0,479.4,-499.0
C9,-2.168,-1.216,1.592,369.0,662.6,-9.0
O10,-2.446,-1.930,0.571,-210.2,-406.1,-725.3
H11,3.478,1.081,-2.635,-331.2,324.7,137.1
H12,1.088,1.966,-0.088,-83.4,218.2,-17.1
H13,0.129,1.922,-1.627,-380.0,437.9,-597.1
H14,1.294,-0.394,1.071,-18.6,19.5,-37.3
H15,-0.116,-1.471,2.441,203.4,-180.2,296.9
H16,-2.519,-0.050,1.396,48.2,-234.4,108.1
H17,-2.571,-1.655,2.438,-74.3,-47.8,174.6
H18,-2.205,-1.631,-0.400,-31.7,4.7,350.1